Calculated bond dissociation enthalpies of CSC1CCN(C(C)C)C1 (gas phase, 298.15 K, ±0.02 eV)

bond: radicals formed | bond dissociation enthalpy (eV)
C-H: [CH2]C(C)N1CCC(SC)C1 + hydrogen atom, [H] | 4.422
C-H: CSC1[CH]CN(C(C)C)C1 + hydrogen atom, [H] | 4.185
C-H: [CH2]SC1CCN(C(C)C)C1 + hydrogen atom, [H] | 4.042
C-H: CSC1CCN([C](C)C)C1 + hydrogen atom, [H] | 3.984
C-H: CS[C]1CCN(C(C)C)C1 + hydrogen atom, [H] | 3.960
C-H: CSC1C[CH]N(C(C)C)C1 + hydrogen atom, [H] | 3.959
C-H: CSC1[CH]N(C(C)C)CC1 + hydrogen atom, [H] | 3.891
C-C: C[CH]N1CCC(SC)C1 + methyl radical, [CH3] | 3.582
C-N: CSC1CC[N]C1 + isopropyl radical, C[CH]C | 3.369
C-S: methyl radical, [CH3] + CC(C)N1CCC([S])C1 | 3.218
C-S: C[S] + CC(C)N1C[CH]CC1 | 3.071